**Heats of reaction, calculated (gas phase, 298.15 K, ±3 kJ/mol)**

| reaction | type | reaction enthalpy (kJ/mol) |
| --- | --- | --- |
| CCC(=O)OC(Cl)C(C)C + Cl (hydrogen chloride) ⇌ CCC(=O)OCC(C)C + ClCl (chlorine) | reverse of the chlorination of a saturated carbon | 129.8 |